A distorted molecule, calculated positions (bohr) and forces (hartree/bohr, ±0.00018). Atoms in the order of the SMILES, hydrogens last

C=CCC(O)(O)CC(F)F

Energy above the relaxed shape: 0.1550 hartree

atom x y z Fx Fy Fz
C1 5.303 1.556 -2.513 -0.0603 -0.0181 -0.0881
C2 2.703 1.536 -3.008 0.0025 0.0047 0.0279
C3 0.473 2.073 -0.881 0.1517 0.0667 -0.0196
C4 -0.513 -0.288 0.187 0.1399 -0.0477 -0.1790
O5 1.310 -1.963 1.022 0.0190 -0.0013 0.0117
O6 -1.629 -1.249 -1.892 -0.0397 -0.0491 -0.0765
C7 -2.120 0.483 1.749 -0.2574 -0.0068 0.2388
C8 -3.256 -2.125 3.367 -0.0004 0.0310 -0.0398
F9 -4.627 -3.482 1.607 0.0138 -0.0121 0.0033
F10 -5.019 -1.497 5.044 -0.0032 0.0145 0.0178
H11 6.618 1.092 -4.219 -0.0221 0.0110 0.0402
H12 5.945 2.153 -0.775 0.0185 0.0071 0.0342
H13 1.834 1.139 -4.857 0.0155 -0.0024 0.0070
H14 -0.766 3.497 -1.713 -0.0079 -0.0122 0.0064
H15 1.807 3.130 0.652 -0.0396 -0.0218 -0.0267
H16 2.505 -2.138 -0.382 -0.0092 0.0028 0.0120
H17 -2.720 -2.741 -1.715 0.0148 0.0182 0.0133
H18 -4.020 1.516 1.292 0.0453 -0.0204 -0.0069
H19 -1.430 1.311 3.353 0.0260 0.0349 0.0362
H20 -1.784 -3.240 4.331 -0.0071 0.0010 -0.0124